## Computed enthalpies of homolysis (gas phase, 298.15 K, some bonds left out, ±0.5 kcal/mol)

### CS(=O)C1C(=O)NC1CN

bond: radicals formed, enthalpy of homolysis (kcal/mol)
C-S: [CH3] (methyl radical) + NCC1NC(=O)C1[S]=O, 56.8
C-S: C[S]=O + NCC1[CH]C(=O)N1, 56.1
C-C: CS(=O)C1[CH]NC1=O + [CH2]N, 84.7
C-N: [CH2]C1NC(=O)C1S(C)=O + [NH2] (amino radical), 87.2
C-H: [CH2]S(=O)C1C(=O)NC1CN + [H] (hydrogen atom), 103.0
C-H: CS(=O)[C]1C(=O)NC1CN + [H] (hydrogen atom), 99.0
N-H: CS(=O)C1C(=O)[N]C1CN + [H] (hydrogen atom), 107.9
C-H: CS(=O)C1[C](CN)NC1=O + [H] (hydrogen atom), 96.8
C-H: CS(=O)C1C(=O)NC1[CH]N + [H] (hydrogen atom), 90.5
N-H: CS(=O)C1C(=O)NC1C[NH] + [H] (hydrogen atom), 100.9

### O=C(O)c1nc(Br)co1

C-O: O=[C]c1nc(Br)co1 + [OH] (hydroxyl radical), 110.0
C-C: O=[C]O + Brc1co[c]n1, 108.3
C-Br: O=C(O)c1n[c]co1 + [Br] (bromine atom), 85.2
O-H: [O]C(=O)c1nc(Br)co1 + [H] (hydrogen atom), 112.1
C-H: O=C(O)c1nc(Br)[c]o1 + [H] (hydrogen atom), 123.7

### CC(=O)OC(O)S

C-C: [CH3] (methyl radical) + O=[C]OC(O)S, 95.8
C-O: CC([O])=O + O[CH]S, 86.0
C-O: CC(=O)O[CH]S + [OH] (hydroxyl radical), 96.3
C-S: CC(=O)O[CH]O + [SH] (sulfanyl radical), 71.3
C-H: [CH2]C(=O)OC(O)S + [H] (hydrogen atom), 98.5
C-H: CC(=O)O[C](O)S + [H] (hydrogen atom), 95.1
O-H: CC(=O)OC([O])S + [H] (hydrogen atom), 104.1
S-H: CC(=O)OC(O)[S] + [H] (hydrogen atom), 88.0

### OB(O)CCCF

B-O: [OH] (hydroxyl radical) + O[B]CCCF, 149.8
C-B: O[B]O + [CH2]CCF, 104.1
C-C: [CH2]B(O)O + [CH2]CF, 86.6
C-C: [CH2]CB(O)O + [CH2]F, 91.5
C-F: [CH2]CCB(O)O + [F] (fluorine atom), 113.6
O-H: [O]B(O)CCCF + [H] (hydrogen atom), 115.1
C-H: OB(O)[CH]CCF + [H] (hydrogen atom), 95.3
C-H: OB(O)C[CH]CF + [H] (hydrogen atom), 96.4
C-H: OB(O)CC[CH]F + [H] (hydrogen atom), 100.3

### COC(=O)C1CCN(CN)CC1

C-O: [CH3] (methyl radical) + NCN1CCC(C([O])=O)CC1, 87.2
C-O: C[O] (methoxy radical) + NCN1CCC([C]=O)CC1, 99.9
C-C: CO[C]=O + NCN1CC[CH]CC1, 92.6
C-N: COC(=O)C1CC[N]CC1 + [CH2]N, 77.0
C-N: [CH2]N1CCC(C(=O)OC)CC1 + [NH2] (amino radical), 80.2
C-H: [CH2]OC(=O)C1CCN(CN)CC1 + [H] (hydrogen atom), 99.2
C-H: COC(=O)[C]1CCN(CN)CC1 + [H] (hydrogen atom), 91.2
C-H: COC(=O)C1[CH]CN(CN)CC1 + [H] (hydrogen atom), 100.8
C-H: COC(=O)C1C[CH]N(CN)CC1 + [H] (hydrogen atom), 91.7
C-H: COC(=O)C1CCN([CH]N)CC1 + [H] (hydrogen atom), 92.2
N-H: COC(=O)C1CCN(C[NH])CC1 + [H] (hydrogen atom), 100.9

### C=CCNC=CC#N

C-C: [CH]=C (vinyl radical) + [CH2]NC=CC#N, 92.1
C-N: [CH2]C=C (allyl radical) + N#CC=C[NH], 60.1
C-N: C=CC[NH] + [CH]=CC#N, 108.2
C-C: [CH]=CNCC=C + [C]#N, 138.5
C-H: [CH]=CCNC=CC#N + [H] (hydrogen atom), 112.0
C-H: C=[C]CNC=CC#N + [H] (hydrogen atom), 108.7
C-H: C=C[CH]NC=CC#N + [H] (hydrogen atom), 80.3
N-H: C=CC[N]C=CC#N + [H] (hydrogen atom), 89.0
C-H: C=CCN[C]=CC#N + [H] (hydrogen atom), 109.0
C-H: C=CCNC=[C]C#N + [H] (hydrogen atom), 109.5